## Enthalpies of isomers of C12H21ClN6OS, computed (isolated molecules, 298.15 K, ±1.3 kJ/mol)

isomer	ΔH relative to the lowest isomer listed (kJ/mol)
CCOc1nnn(CN[C@@H]2CC[C@@H]3SCC[C@@H](Cl)[C@]32N)n1	0
CCOc1nnn(CN[C@@H]2CC[C@@H]3SCC[C@H](Cl)[C@]32N)n1	4
CCOc1nnn(CN[C@@H]2CC[C@@H]3SCC[C@@H](Cl)[C@@]32N)n1	17
CCOc1nnn(CN[C@@H]2CC[C@@H]3SCC[C@H](Cl)[C@@]32N)n1	21